Enthalpies of isomers, calculated (isolated molecules, 298.15 K):

**C10H18F3P (±0.2 kcal/mol)**

isomer: enthalpy above the lowest of these (kcal/mol)
CP(C)[C@@H]1CCC[C@@H](C(F)(F)F)CC1: 0.2
CP(C)[C@@H]1CCC[C@H](C(F)(F)F)CC1: 0.0

**C10H18FNO2 (±0.2 kcal/mol)**

CC(C)(C)[C@@H]1[C@H](C(=O)O)CC[C@@]1(N)F: 3.6
CC(C)(C)[C@@H]1[C@@H](C(=O)O)CC[C@]1(N)F: 0.0
CC(C)(C)[C@@H]1[C@H](C(=O)O)CC[C@]1(N)F: 6.1
CC(C)(C)[C@@H]1[C@@H](C(=O)O)CC[C@@]1(N)F: 1.2

**C7H12F3N (±0.2 kcal/mol)**

CC(C)C/N=C/CC(F)(F)F: 0.0
CC(C)C/N=C\CC(F)(F)F: 3.8

**C9H18O2 (±0.5 kcal/mol)**

CC(C)(C)CC(O)(O)C1CC1: 33.2
CC(=O)CC[C@@H](O)C(C)(C)C: 16.2
COC(=O)[C@@H](C)CCC(C)C: 12.1
CC(=O)OCC[C@@H](C)C(C)C: 10.9
COC(=O)CC[C@@H](C)C(C)C: 13.4
CC(=O)C[C@@H](O)CC(C)(C)C: 16.2
COC(=O)C[C@@H](C)C(C)(C)C: 11.7
CC(C)CC(O)(O)C1CCC1: 31.7
COC(=O)[C@@H](C)CC(C)(C)C: 10.3
C[C@@H](CCC(C)(C)C)C(=O)O: 0.0
C=CCCC(O)(O)C(C)(C)C: 26.0
CC(=O)OC[C@@H](C)C(C)(C)C: 9.2